# Enthalpies of isomers (computed, isolated molecules, 298.15 K, from a machine-learned potential, ±0.02 eV)

## C4H8ClN3O2

isomer                    ΔH relative to the lowest isomer listed (eV)
O=[N+]([O-])N1CCN(Cl)CC1  5.588
NC(=O)[C@@H](N)C(=O)NCCl  0.000

## C7H7NO3

isomer                 ΔH relative to the lowest isomer listed (eV)
C#CC(=O)CCC(=O)C(N)=O  0.819
CC(=O)C(=O)CCC(=O)C#N  0.210
CC(=O)C(=O)CC(=O)CC#N  0.000

## C7H8BNO5S

isomer                      ΔH relative to the lowest isomer listed (eV)
C#COB(CS(=O)(=O)c1ncco1)OC  3.572
O=CCS(=O)(=O)c1cnccc1B(O)O  0.000

## C6H7BO5

isomer                      ΔH relative to the lowest isomer listed (eV)
C=C/C=C(\B(O)O)C(=O)C(=O)O  0.268
COC(=O)c1ccc(B(O)O)o1       0.000